Conformers, calculated (isolated molecules, atoms numbered as in the SMILES, hydrogens last, machine-learned potential, ±0.1 kcal/mol)

**C=CC/C=N\CSC**

| conformer | shape | energy above the lowest (kcal/mol) |
| --- | --- | --- |
| 1 | C1-C2-C3-C4 9°; C2-C3-C4-N5 -89°; C4-N5-C6-S7 -88°; N5-C6-S7-C8 -62° | 0.00 |
| 2 | C1-C2-C3-C4 -109°; C2-C3-C4-N5 -111°; C4-N5-C6-S7 77°; N5-C6-S7-C8 62° | 0.01 |
| 3 | C1-C2-C3-C4 -10°; C2-C3-C4-N5 82°; C4-N5-C6-S7 -126°; N5-C6-S7-C8 -65° | 0.14 |
| 4 | C1-C2-C3-C4 -114°; C2-C3-C4-N5 130°; C4-N5-C6-S7 -79°; N5-C6-S7-C8 -60° | 0.63 |

**C#CN(Cc1ccoc1C(=O)O)c1nnns1**

| conformer | shape | energy above the lowest (kcal/mol) |
| --- | --- | --- |
| 1 | C2-N3-C4-C5 -84°; N3-C4-C5-C6 -75°; O8-C9-C10-O11 -178°; C9-C10-O12-H23 -180°; C2-N3-C13-N14 173° | 0.00 |
| 2 | C2-N3-C4-C5 -81°; N3-C4-C5-C6 -75°; O8-C9-C10-O11 3°; C9-C10-O12-H23 -179°; C2-N3-C13-N14 173° | 1.09 |
| 3 | C2-N3-C4-C5 -85°; N3-C4-C5-C6 -6°; O8-C9-C10-O11 180°; C9-C10-O12-H23 180°; C2-N3-C13-N14 174° | 1.16 |
| 4 | C2-N3-C4-C5 90°; N3-C4-C5-C6 -10°; O8-C9-C10-O11 -177°; C9-C10-O12-H23 180°; C2-N3-C13-N14 -175° | 1.22 |